**Electron affinities of radicals (computed, isolated molecules, 298.15 K, from a machine-learned potential, ±2 kJ/mol)**

radical                      anion                         electron affinity (kJ/mol)
CN=C(CCC[O])C(C)(C)C         CN=C(CCC[O-])C(C)(C)C         212
[C]#CCC(O)CC(=O)CC           [C-]#CCC(O)CC(=O)CC           330
C#CCC([O])CC(=O)CC           C#CCC([O-])CC(=O)CC           257
C#CCC(O)[CH]C(=O)CC          C#CCC(O)[CH-]C(=O)CC          227
C#CCC(O)CC(=O)[CH]C          C#CCC(O)CC(=O)[CH-]C          216
CC(C[O])C[N+](=O)[O-]        CC(C[O-])C[N+](=O)[O-]        243
CC(C)(C)C1C[C](O)C(=O)O1     CC(C)(C)C1C[C-](O)C(=O)O1     125
CC(C)(C)C1CC([O])C(=O)O1     CC(C)(C)C1CC([O-])C(=O)O1     254
[CH2]C(=O)NC1CCN(NC(C)=O)C1  [CH2-]C(=O)NC1CCN(NC(C)=O)C1  178
CC(=O)[N]C1CCN(NC(C)=O)C1    CC(=O)[N-]C1CCN(NC(C)=O)C1    319
CC(=O)[N]N1CCC(NC(C)=O)C1    CC(=O)[N-]N1CCC(NC(C)=O)C1    210
[CH2]C(=O)NN1CCC(NC(C)=O)C1  [CH2-]C(=O)NN1CCC(NC(C)=O)C1  202
[O]C(=O)c1cccnc1C=O          O=Cc1ncccc1C(=O)[O-]          398